# Calculated reaction enthalpies from bond strengths (isolated molecules, 298.15 K, bond dissociation enthalpies in kcal/mol, machine-learned potential, ±0.5 kcal/mol)

CC(O)(O)C(F)F + Cl → CC(O)(O)C(F)(F)Cl + [H][H]
Broken: C-H in CC(O)(O)C(F)F 103.3, Cl-H in Cl 103.0
Formed: C-Cl in CC(O)(O)C(F)(F)Cl 86.7, H-H in [H][H] 104.1
ΔH = 206.3 - 190.8 = 15.5 kcal/mol